Heats of reaction, computed (gas phase, 298.15 K, machine-learned potential, ±0.7 kcal/mol)

reaction                                                                                             ΔH (kcal/mol)  ΔG (kcal/mol)
NC(=O)c1cocc1N + water, O → ammonia, N + Nc1cocc1C(=O)O                                              0.2            0.3
NC(=O)c1cocc1N + chlorine, ClCl → NC(=O)c1c(N)coc1Cl + hydrogen chloride, Cl                         -27.7          -27.4
NCc1ccoc1 + nitric acid, O[N+](=O)[O-] → NCc1cocc1[N+](=O)[O-] + water, O                            -28.4          -26.5
NCc1ccoc1 + nitric acid, O[N+](=O)[O-] → NCc1ccoc1[N+](=O)[O-] + water, O                            -26.7          -24.9
NCc1cocc1C(=O)O + chlorine, ClCl → NC(Cl)c1cocc1C(=O)O + hydrogen chloride, Cl                       -32.4          -32.3
NCc1cocc1C(=O)O + methane, C → methylamine, CN + Cc1cocc1C(=O)O                                      5.5            2.3
NCc1cocc1C(F)(F)F + chlorine, ClCl → NCc1c(C(F)(F)F)coc1Cl + hydrogen chloride, Cl                   -26.5          -26.2
NCc1cocc1C(F)(F)F + methane, C → methylamine, CN + Cc1cocc1C(F)(F)F                                  3.5            1.2
NCc1cocc1C(N)=O + water, O → ammonia, N + NCc1cocc1C(=O)O                                            2.0            2.3
NCc1cocc1C(N)=O + nitric acid, O[N+](=O)[O-] → NCc1c(C(N)=O)coc1[N+](=O)[O-] + water, O              -24.6          -23.4
NCc1cocc1C=O + chlorine, ClCl → NC(Cl)c1cocc1C=O + hydrogen chloride, Cl                             -33.4          -32.7
NCc1cocc1C=O + hydrogen peroxide, OO → NCc1cocc1C(=O)O + water, O                                    -88.1          -86.1
NCc1cocc1Cc1ccccc1 + chlorine, ClCl → NCc1cocc1Cc1ccccc1Cl + hydrogen chloride, Cl                   -29.0          -28.2
NCc1cocc1Cc1ccccc1 + chlorine, ClCl → NCc1cocc1C(Cl)c1ccccc1 + hydrogen chloride, Cl                 -29.2          -28.4
NCc1cocc1N + nitric acid, O[N+](=O)[O-] → NCc1c(N)coc1[N+](=O)[O-] + water, O                        -27.1          -25.8
NCc1cocc1N + nitric acid, O[N+](=O)[O-] → NCc1coc([N+](=O)[O-])c1N + water, O                        -33.3          -31.6
NCc1cocc1O + nitric acid, O[N+](=O)[O-] → NCc1coc([N+](=O)[O-])c1O + water, O                        -28.9          -27.9
NCc1cocc1O + chlorine, ClCl → NCc1c(O)coc1Cl + hydrogen chloride, Cl                                 -27.7          -27.4
NCc1cocc1[N+](=O)[O-] + chlorine, ClCl → NCc1coc(Cl)c1[N+](=O)[O-] + hydrogen chloride, Cl           -23.8          -23.4
NCc1cocc1[N+](=O)[O-] + nitric acid, O[N+](=O)[O-] → NCc1coc([N+](=O)[O-])c1[N+](=O)[O-] + water, O  -15.1          -13.8
Nc1ccoc1 + chlorine, ClCl → Nc1ccoc1Cl + hydrogen chloride, Cl                                       -27.7          -27.3
Nc1ccoc1 + nitric acid, O[N+](=O)[O-] → Nc1ccoc1[N+](=O)[O-] + water, O                              -32.5          -30.7
Nc1cocc1-c1ccccc1 + chlorine, ClCl → Nc1coc(Cl)c1-c1ccccc1 + hydrogen chloride, Cl                   -27.2          -26.7
Nc1cocc1-c1ccccc1 + nitric acid, O[N+](=O)[O-] → Nc1cocc1-c1cccc([N+](=O)[O-])c1 + water, O          -30.5          -29.0